Conformers, calculated (gas phase, atoms numbered as in the SMILES, hydrogens last, from a machine-learned potential, ±0.1 kcal/mol)

**CS(=O)(=O)/C=C(\O)CS**

conformer,shape,relative energy (kcal/mol)
1,C1-S2-C5-C6 -108°; C5-C6-O7-H14 -2°; C5-C6-C8-S9 -109°; C6-C8-S9-H17 -63°; hydrogen bond O7-H···O4 1.73 Å,0.00
2,C1-S2-C5-C6 -110°; C5-C6-O7-H14 -4°; C5-C6-C8-S9 110°; C6-C8-S9-H17 61°; hydrogen bond O7-H···O4 1.73 Å,0.47
3,C1-S2-C5-C6 106°; C5-C6-O7-H14 3°; C5-C6-C8-S9 106°; C6-C8-S9-H17 -71°; hydrogen bond O7-H···O4 1.74 Å,1.00
4,C1-S2-C5-C6 -110°; C5-C6-O7-H14 -5°; C5-C6-C8-S9 107°; C6-C8-S9-H17 -67°; hydrogen bond O7-H···O4 1.74 Å,1.05
5,C1-S2-C5-C6 108°; C5-C6-O7-H14 2°; C5-C6-C8-S9 96°; C6-C8-S9-H17 161°; hydrogen bond O7-H···O3 1.74 Å,2.41

17
CS(=O)(=O)/C=C(\O)CS conformer 1, 0.00 kcal/mol
C 1.3907 2.1537 0.5444
S -0.2735 1.7906 0.0858
O -1.1272 2.6586 0.8350
O -0.3266 1.8164 -1.3627
C -0.5188 0.1529 0.5776
C -0.6124 -0.8746 -0.2936
O -0.5521 -0.7870 -1.6202
C -0.7997 -2.2797 0.1716
S 0.6990 -3.2755 -0.0774
H 1.5678 3.1855 0.2487
H 1.4883 2.0468 1.6210
H 2.0584 1.4787 0.0173
H -0.6109 -0.0127 1.6393
H -0.4587 0.1592 -1.8568
H -1.6340 -2.7337 -0.3582
H -0.9993 -2.3039 1.2390
H 0.7091 -3.1755 -1.4105

17
CS(=O)(=O)/C=C(\O)CS conformer 2, 0.47 kcal/mol
C 0.6026 -0.6550 2.6153
S 1.3376 -0.4800 1.0211
O 2.6033 0.1590 1.2018
O 1.2801 -1.7820 0.3861
C 0.2706 0.5636 0.1497
C -0.4981 0.1433 -0.8784
O -0.5739 -1.1019 -1.3423
C -1.3780 1.0814 -1.6348
S -0.7801 1.3651 -3.3257
H 0.5255 0.3267 3.0743
H 1.2751 -1.2881 3.1900
H -0.3725 -1.1210 2.5093
H 0.3008 1.6053 0.4269
H 0.0762 -1.6471 -0.8524
H -1.3952 2.0566 -1.1566
H -2.3898 0.6821 -1.6647
H -0.8843 0.0920 -3.7195

17
CS(=O)(=O)/C=C(\O)CS conformer 3, 1.00 kcal/mol
C 0.8113 -1.1920 2.0925
S 0.7261 -1.5942 0.3765
O 0.2494 -2.9377 0.2701
O 2.0099 -1.2447 -0.1978
C -0.4424 -0.5042 -0.2791
C -0.1136 0.5593 -1.0466
O 1.1121 0.9105 -1.4158
C -1.1649 1.4827 -1.5684
S -1.1831 3.0681 -0.6811
H -0.1638 -1.3595 2.5410
H 1.1232 -0.1568 2.1962
H 1.5486 -1.8641 2.5260
H -1.4748 -0.7360 -0.0694
H 1.7358 0.2374 -1.0741
H -2.1455 1.0198 -1.5224
H -0.9377 1.7320 -2.6031
H -1.6907 2.5795 0.4556

17
CS(=O)(=O)/C=C(\O)CS conformer 4, 1.05 kcal/mol
C 0.5294 2.6646 -0.2926
S 0.1396 1.2010 -1.1975
O -0.8848 1.5380 -2.1364
O 1.3944 0.6561 -1.6758
C -0.4833 0.0996 -0.0213
C 0.1802 -1.0071 0.3837
O 1.3876 -1.3879 -0.0153
C -0.4364 -1.9544 1.3597
S -0.9625 -3.5043 0.5733
H 0.9186 3.3744 -1.0194
H 1.2789 2.4297 0.4570
H -0.3799 3.0486 0.1610
H -1.4788 0.3082 0.3384
H 1.6866 -0.7682 -0.7117
H -1.2722 -1.4916 1.8751
H 0.3146 -2.2476 2.0915
H -1.9321 -2.9590 -0.1696

**CS(=O)(=O)/C=C(/O)Cc1ccc(Cl)cc1**

conformer,shape,relative energy (kcal/mol)
1,C1-S2-C5-C6 -94°; C5-C6-O7-H20 -1°; C5-C6-C8-C9 82°; C6-C8-C9-C10 -118°,0.00
2,C1-S2-C5-C6 95°; C5-C6-O7-H20 1°; C5-C6-C8-C9 -85°; C6-C8-C9-C10 114°,0.02
3,C1-S2-C5-C6 92°; C5-C6-O7-H20 -1°; C5-C6-C8-C9 -74°; C6-C8-C9-C10 -52°,0.03
4,C1-S2-C5-C6 92°; C5-C6-O7-H20 -4°; C5-C6-C8-C9 110°; C6-C8-C9-C10 -84°,0.43
5,C1-S2-C5-C6 94°; C5-C6-O7-H20 -166°; C5-C6-C8-C9 118°; C6-C8-C9-C10 -75°,0.63

**CS(=O)(=O)/C=C(\O)Cc1ccc(Cl)cc1**

conformer,shape,relative energy (kcal/mol)
1,C1-S2-C5-C6 111°; C5-C6-O7-H20 3°; C5-C6-C8-C9 3°; C6-C8-C9-C10 91°; hydrogen bond O7-H···O4 1.73 Å,0.00
2,C1-S2-C5-C6 110°; C5-C6-O7-H20 3°; C5-C6-C8-C9 5°; C6-C8-C9-C10 85°; hydrogen bond O7-H···O4 1.73 Å,0.03
3,C1-S2-C5-C6 108°; C5-C6-O7-H20 2°; C5-C6-C8-C9 109°; C6-C8-C9-C10 -99°; hydrogen bond O7-H···O4 1.73 Å,0.65
4,C1-S2-C5-C6 108°; C5-C6-O7-H20 3°; C5-C6-C8-C9 106°; C6-C8-C9-C10 75°; hydrogen bond O7-H···O4 1.73 Å,0.68
5,C1-S2-C5-C6 -112°; C5-C6-O7-H20 -3°; C5-C6-C8-C9 109°; C6-C8-C9-C10 91°; hydrogen bond O7-H···O3 1.74 Å,0.93

**CS(=O)(=O)/C=C(/O)Cc1ccccc1**

conformer,shape,relative energy (kcal/mol)
1,C1-S2-C5-C6 92°; C5-C6-O7-H19 0°; C5-C6-C8-C9 -78°; C6-C8-C9-C10 124°,0.00
2,C1-S2-C5-C6 89°; C5-C6-O7-H19 -165°; C5-C6-C8-C9 125°; C6-C8-C9-C10 102°,0.32
3,C1-S2-C5-C6 93°; C5-C6-O7-H19 -4°; C5-C6-C8-C9 110°; C6-C8-C9-C10 -86°,0.72
4,C1-S2-C5-C6 116°; C5-C6-O7-H19 169°; C5-C6-C8-C9 -136°; C6-C8-C9-C10 77°,1.05

**CS(=O)(=O)C/C(O)=C/B(O)O**

conformer,shape,relative energy (kcal/mol)
1,C1-S2-C5-C6 54°; S2-C5-C6-O7 -96°; C5-C6-O7-H17 180°; C6-C8-B9-O10 178°; C8-B9-O10-H19 -1°; hydrogen bond O7-H···O11 1.83 Å,0.00
2,C1-S2-C5-C6 66°; S2-C5-C6-O7 86°; C5-C6-O7-H17 -178°; C6-C8-B9-O10 179°; C8-B9-O10-H19 -1°; hydrogen bond O7-H···O11 1.84 Å,2.07
3,C1-S2-C5-C6 70°; S2-C5-C6-O7 -74°; C5-C6-O7-H17 179°; C6-C8-B9-O10 0°; C8-B9-O10-H19 180°; hydrogen bond O7-H···O10 1.85 Å,3.46
4,C1-S2-C5-C6 59°; S2-C5-C6-O7 -85°; C5-C6-O7-H17 179°; C6-C8-B9-O10 0°; C8-B9-O10-H19 -180°; hydrogen bond O7-H···O10 1.85 Å,3.53

**CS(=O)(=O)C/C(O)=C/Br**

conformer,shape,relative energy (kcal/mol)
1,C1-S2-C5-C6 -59°; S2-C5-C6-O7 85°; C5-C6-O7-H15 -179°,0.00
2,C1-S2-C5-C6 60°; S2-C5-C6-O7 56°; C5-C6-O7-H15 -21°; hydrogen bond O7-H···O4 1.92 Å,0.13
3,C1-S2-C5-C6 43°; S2-C5-C6-O7 64°; C5-C6-O7-H15 179°,2.04
4,C1-S2-C5-C6 -171°; S2-C5-C6-O7 102°; C5-C6-O7-H15 -175°,2.31
5,C1-S2-C5-C6 170°; S2-C5-C6-O7 -63°; C5-C6-O7-H15 31°; hydrogen bond O7-H···O4 1.94 Å,2.71

16
CS(=O)(=O)C/C(O)=C/Br conformer 1, 0.00 kcal/mol
C 0.1216 -1.8775 -0.9107
S 0.4151 -1.3390 0.7424
O 1.7786 -0.9116 0.8431
O -0.1006 -2.3297 1.6402
C -0.6266 0.1077 0.9464
C -0.3385 1.2113 -0.0092
O -0.9897 1.0639 -1.1891
C 0.4914 2.2140 0.2827
Br 0.8390 3.5616 -0.9804
H 0.4466 -1.1067 -1.6019
H 0.7170 -2.7800 -1.0279
H -0.9348 -2.0981 -1.0321
H -0.4216 0.4036 1.9739
H -1.6608 -0.2225 0.8656
H -0.7516 1.8058 -1.7612
H 1.0149 2.2972 1.2181

16
CS(=O)(=O)C/C(O)=C/Br conformer 2, 0.13 kcal/mol
C -0.6619 -1.4528 1.1258
S 0.9604 -0.7941 0.9282
O 1.8972 -1.8712 0.8632
O 1.1377 0.2517 1.9071
C 0.9213 0.0221 -0.6569
C -0.1040 1.1137 -0.7193
O -0.0307 2.0984 0.1984
C -1.0263 1.1136 -1.6860
Br -2.3168 2.4580 -1.8411
H -0.6672 -1.9218 2.1069
H -0.8418 -2.1924 0.3507
H -1.3866 -0.6441 1.0833
H 0.7572 -0.7324 -1.4223
H 1.9354 0.4183 -0.7512
H 0.4832 1.7819 0.9579
H -1.0573 0.3512 -2.4449

16
CS(=O)(=O)C/C(O)=C/Br conformer 3, 2.04 kcal/mol
C -0.1711 0.8708 -1.6808
S 0.3715 1.6518 -0.1935
O 1.7978 1.7403 -0.2309
O -0.4204 2.8282 0.0152
C -0.1020 0.4995 1.1048
C 0.1635 -0.9334 0.7962
O 1.4708 -1.2256 0.6589
C -0.8364 -1.8117 0.6672
Br -0.4807 -3.6149 0.2717
H -1.2420 0.6956 -1.6316
H 0.3812 -0.0534 -1.8235
H 0.0613 1.5794 -2.4724
H 0.4820 0.8325 1.9642
H -1.1593 0.6656 1.2932
H 1.5571 -2.1699 0.4718
H -1.8734 -1.5550 0.7894

16
CS(=O)(=O)C/C(O)=C/Br conformer 4, 2.31 kcal/mol
C 2.4946 -0.7150 -0.2651
S 1.0489 -0.1687 0.5897
O 0.6551 -1.2021 1.5017
O 1.2780 1.1623 1.0608
C -0.1761 -0.1114 -0.7190
C -1.4240 0.5430 -0.2188
O -1.5378 1.8218 -0.6357
C -2.2899 -0.0942 0.5716
Br -3.8198 0.7873 1.2140
H 2.2964 -1.6760 -0.7317
H 3.2630 -0.8203 0.4971
H 2.7857 0.0358 -0.9939
H -0.3478 -1.1400 -1.0271
H 0.2354 0.4703 -1.5414
H -2.3149 2.2114 -0.2142
H -2.1469 -1.1043 0.9118